Geometry (computed, isolated molecules, Å, at the energy minimum)

12
C3H3BrF4O
H -0.970 0.089 -0.839
Br -1.011 2.087 0.642
O 0.298 -0.366 0.726
F 0.098 -2.113 1.970
C -0.521 -1.391 1.062
H 1.745 1.411 -0.378
H 0.627 1.832 -1.709
F -0.802 -2.164 0.014
F 1.457 -0.001 -1.786
C -0.200 0.541 -0.221
C 0.960 1.045 -1.038
F -1.681 -0.969 1.559

Structure: FC[C@H](Br)OC(F)(F)F